# Enthalpies of homolysis, computed (gas phase, 298.15 K, ±0.5 kcal/mol)

## CNC(=O)NCS(C)(=O)=O

bond,radicals formed,enthalpy of homolysis (kcal/mol)
N-H,CNC(=O)[N]CS(C)(=O)=O + [H],105.1
C-H,[CH2]S(=O)(=O)CNC(=O)NC + [H],104.2
N-H,C[N]C(=O)NCS(C)(=O)=O + [H],103.2
C-N,C[NH] + CS(=O)(=O)CN[C]=O,96.9
C-N,CN[C]=O + CS(=O)(=O)C[NH],96.4
C-N,CNC([NH])=O + [CH2]S(C)(=O)=O,95.0
C-H,[CH2]NC(=O)NCS(C)(=O)=O + [H],94.6
C-H,CNC(=O)N[CH]S(C)(=O)=O + [H],93.3
C-N,[CH3] + CS(=O)(=O)CNC([NH])=O,91.5
C-S,CNC(=O)NC[S](=O)=O + [CH3],71.7
C-S,[CH2]NC(=O)NC + C[S](=O)=O,67.4

## CC(CCC(=O)O)C1CC1

bond,radicals formed,enthalpy of homolysis (kcal/mol)
C-O,CC(CC[C]=O)C1CC1 + [OH],109.5
O-H,CC(CCC([O])=O)C1CC1 + [H],109.2
C-H,CC(CCC(=O)O)C1[CH]C1 + [H],108.6
C-H,CC(CCC(=O)O)[C]1CC1 + [H],106.3
C-H,[CH2]C(CCC(=O)O)C1CC1 + [H],101.9
C-H,CC([CH]CC(=O)O)C1CC1 + [H],99.8
C-C,C[CH]CCC(=O)O + [CH]1CC1,97.8
C-H,C[C](CCC(=O)O)C1CC1 + [H],97.1
C-H,CC(C[CH]C(=O)O)C1CC1 + [H],93.7
C-C,[CH2]CC(C)C1CC1 + O=[C]O,93.4
C-C,[CH3] + O=C(O)CC[CH]C1CC1,87.2
C-C,C[CH]C1CC1 + [CH2]CC(=O)O,86.9
C-C,[CH2]C(C)C1CC1 + [CH2]C(=O)O,86.6

## FC(F)(F)C1COC(c2ccccc2)C1

bond,radicals formed,enthalpy of homolysis (kcal/mol)
C-F,[F] + F[C](F)C1COC(c2ccccc2)C1,127.7
C-H,FC(F)(F)C1COC(c2cc[c]cc2)C1 + [H],113.0
C-H,FC(F)(F)C1COC(c2c[c]ccc2)C1 + [H],112.6
C-H,FC(F)(F)C1COC(c2[c]cccc2)C1 + [H],112.5
C-H,FC(F)(F)[C]1COC(c2ccccc2)C1 + [H],100.4
C-H,FC(F)(F)C1[CH]C(c2ccccc2)OC1 + [H],99.8
C-C,FC(F)(F)C1C[CH]OC1 + [c]1ccccc1,99.2
C-C,F[C](F)F + [CH]1COC(c2ccccc2)C1,99.0
C-H,FC(F)(F)C1[CH]OC(c2ccccc2)C1 + [H],94.0
C-H,FC(F)(F)C1CO[C](c2ccccc2)C1 + [H],82.2

## Fc1cc2ccccc2o1

bond,radicals formed,enthalpy of homolysis (kcal/mol)
C-F,[F] + [c]1cc2ccccc2o1,131.3
C-H,Fc1[c]c2ccccc2o1 + [H],122.1
C-H,Fc1cc2ccc[c]c2o1 + [H],115.3
C-H,Fc1cc2[c]cccc2o1 + [H],113.7
C-H,Fc1cc2cc[c]cc2o1 + [H],113.3
C-H,Fc1cc2c[c]ccc2o1 + [H],113.2